Relaxed molecules: computed positions (nm); atoms in the order of the SMILES, hydrogens last

**OCc1nccc(-c2ccc(F)cc2)n1**

Bonds of each atom but hydrogen, with their lengths:
O1: C2 0.1402, H16 0.0965
C2: O1 0.1402, C3 0.1506, H17 0.1093, H18 0.1093
C3: C2 0.1506, N4 0.1330, N15 0.1333
N4: C3 0.1330, C5 0.1336
C5: N4 0.1336, C6 0.1379, H19 0.1083
C6: C5 0.1379, C7 0.1400, H20 0.1079
C7: C6 0.1400, C8 0.1477, N15 0.1335
C8: C7 0.1477, C9 0.1397, C14 0.1397
C9: C8 0.1397, C10 0.1386, H21 0.1080
C10: C9 0.1386, C11 0.1383, H22 0.1079
C11: C10 0.1383, F12 0.1340, C13 0.1383
F12: C11 0.1340
C13: C11 0.1383, C14 0.1388, H23 0.1079
C14: C8 0.1397, C13 0.1388, H24 0.1081
N15: C3 0.1333, C7 0.1335

Angles: O1–C2–C3 113°, C2–C3–N4 117°, C2–C3–N15 117°, N4–C3–N15 127°, C3–N4–C5 116°, N4–C5–C6 122°, C5–C6–C7 117°, C6–C7–C8 122°, C6–C7–N15 120°, C8–C7–N15 117°, C7–C8–C9 120°, C7–C8–C14 121°, C9–C8–C14 119°, C8–C9–C10 121°, C9–C10–C11 119°, C10–C11–F12 119°, C10–C11–C13 122°, F12–C11–C13 119°, C11–C13–C14 118°, C8–C14–C13 121°, C3–N15–C7 117°

Positions:
O1 0.4148 0.1433 0.1950
C2 0.3290 0.0411 0.1519
C3 0.2015 0.0942 0.0919
N4 0.1897 0.2265 0.0845
C5 0.0757 0.2719 0.0316
C6 -0.0237 0.1876 -0.0134
C7 -0.0010 0.0499 -0.0026
C8 -0.0997 -0.0505 -0.0472
C9 -0.0927 -0.1809 0.0025
C10 -0.1848 -0.2768 -0.0365
C11 -0.2834 -0.2410 -0.1267
F12 -0.3726 -0.3334 -0.1650
C13 -0.2930 -0.1134 -0.1791
C14 -0.2005 -0.0182 -0.1384
N15 0.1123 0.0040 0.0511
H16 0.3716 0.2263 0.1714
H17 0.3025 -0.0240 0.2356
H18 0.3782 -0.0211 0.0767
H19 0.0644 0.3795 0.0261
H20 -0.1158 0.2274 -0.0531
H21 -0.0141 -0.2057 0.0723
H22 -0.1813 -0.3777 0.0017
H23 -0.3708 -0.0902 -0.2502
H24 -0.2064 0.0812 -0.1805

**C#CC/C(=C\C=C)C(N)=O**

Bonds of each atom but hydrogen, with their lengths:
C1: C2 0.1206, H11 0.1061
C2: C1 0.1206, C3 0.1465
C3: C2 0.1465, C4 0.1511, H12 0.1092, H13 0.1088
C4: C3 0.1511, C5 0.1344, C8 0.1499
C5: C4 0.1344, C6 0.1449, H14 0.1084
C6: C5 0.1449, C7 0.1340, H15 0.1082
C7: C6 0.1340, H16 0.1082, H17 0.1081
C8: C4 0.1499, N9 0.1368, O10 0.1218
N9: C8 0.1368, H18 0.1005, H19 0.1005
O10: C8 0.1218

Angles: C1–C2–C3 178°, C2–C3–C4 113°, C3–C4–C5 124°, C3–C4–C8 119°, C5–C4–C8 117°, C4–C5–C6 127°, C5–C6–C7 122°, C4–C8–N9 116°, C4–C8–O10 122°, N9–C8–O10 122°

C4=C5 E: C8 and C6 on opposite sides

Positions:
C1 0.2357 0.2175 -0.0348
C2 0.1419 0.1513 -0.0717
C3 0.0254 0.0727 -0.1131
C4 -0.0519 0.0146 0.0030
C5 -0.0527 -0.1160 0.0349
C6 0.0215 -0.2221 -0.0302
C7 0.0118 -0.3499 0.0089
C8 -0.1360 0.1050 0.0880
N9 -0.1135 0.2390 0.0722
O10 -0.2218 0.0627 0.1634
H11 0.3196 0.2742 -0.0030
H12 -0.0407 0.1368 -0.1719
H13 0.0585 -0.0069 -0.1795
H14 -0.1155 -0.1443 0.1186
H15 0.0879 -0.1974 -0.1120
H16 -0.0528 -0.3782 0.0909
H17 0.0679 -0.4282 -0.0401
H18 -0.1609 0.2980 0.1384
H19 -0.0246 0.2710 0.0379